## Calculated electron affinities of radicals (gas phase, 298.15 K, ±0.5 kcal/mol)

radical	anion	electron affinity (kcal/mol)
CCCN(C=O)CC[NH]	CCCN(C=O)CC[NH-]	28.0
N#C[C]1CCOCO1	N#C[C-]1CCOCO1	32.6
CC(=O)NCC(=O)O[CH]C(N)=O	CC(=O)NCC(=O)O[CH-]C(N)=O	44.0
CC(C)(C)[CH]C(=O)Nc1cccc(S)c1	CC(C)(C)[CH-]C(=O)Nc1cccc(S)c1	47.0
CN(C)c1cccc(CC[S])c1	CN(C)c1cccc(CC[S-])c1	48.1
C=CS(=O)(=O)[CH]CCC(C)=O	C=CS(=O)(=O)[CH-]CCC(C)=O	49.7
COC(=O)C[C](Cc1ccccc1)C(=O)NCO	COC(=O)C[C-](Cc1ccccc1)C(=O)NCO	50.2
CC(=O)[C]1CCCCC1[N+](=O)[O-]	CC(=O)[C-]1CCCCC1[N+](=O)[O-]	51.3
CC(=O)N[CH]C(=O)OCC(N)=O	CC(=O)N[CH-]C(=O)OCC(N)=O	52.0
[CH2]C(=O)C1CCCCC1[N+](=O)[O-]	[CH2-]C(=O)C1CCCCC1[N+](=O)[O-]	52.6
C=CS(=O)(=O)CC[CH]C(C)=O	C=CS(=O)(=O)CC[CH-]C(C)=O	53.6
[CH2]C(=O)OC=CC(OC=C)C1CO1	C=COC(C=COC([CH2-])=O)C1CO1	55.4
[CH2]C(=O)CCCS(=O)(=O)C=C	C=CS(=O)(=O)CCCC([CH2-])=O	55.5
[CH2]C(=O)NCC(=O)OCC(N)=O	[CH2-]C(=O)NCC(=O)OCC(N)=O	55.5
COC(=O)[CH]C(Cc1ccccc1)C(=O)NCO	COC(=O)[CH-]C(Cc1ccccc1)C(=O)NCO	57.7
CC(C)(C)CC(=O)Nc1cccc([S])c1	CC(C)(C)CC(=O)Nc1cccc([S-])c1	59.8
[CH2]S(=O)(=O)C1=NOCC1	[CH2-]S(=O)(=O)C1=NOCC1	61.5
COC(=O)CC(Cc1ccccc1)C(=O)NC[O]	COC(=O)CC(Cc1ccccc1)C(=O)NC[O-]	65.5
CC(C)(C)CC(=O)[N]c1cccc(S)c1	CC(C)(C)CC(=O)[N-]c1cccc(S)c1	67.8
COC(=O)CC(Cc1ccccc1)C(=O)[N]CO	COC(=O)CC(Cc1ccccc1)C(=O)[N-]CO	77.0
C=CCC=Cc1cccc(C([O])=O)c1	C=CCC=Cc1cccc(C(=O)[O-])c1	84.3
CC(=O)NCC(=O)OCC([NH])=O	CC(=O)NCC(=O)OCC([NH-])=O	86.1